## Isomers (computed, gas phase, 298.15 K)

### C11H11OPS (±0.03 eV)

isomer: enthalpy above the lowest of these (eV)
c1ccc(O[P@H]Cc2cccs2)cc1: 0.000
c1ccc(OC[P@H]c2cccs2)cc1: 0.720

### C6H12F3OP (±0.02 eV)

CP(C)CCCOC(F)(F)F: 0.000
CC(C)(C)[P@H]COC(F)(F)F: 0.360

### C7H11ClO (±0.008 eV)

Cl[C@H]1CO[C@H](C2CC2)C1: 0.000
Cl[C@H]1CO[C@@H](C2CC2)C1: 0.028

### C11H15N3 (±0.03 eV)

CN(C)c1cccc2cc(CN)[nH]c12: 0.000
CC(C)(C)Cc1cccc(N=[N+]=[N-])c1: 1.061

### C12H17N3O3 (±0.012 eV)

O[C@H]1C[C@H]2O[C@@H](COc3ncccn3)CC[C@H]2N1: 0.000
O[C@H]1C[C@H]2O[C@H](COc3ncccn3)CC[C@H]2N1: 0.161
O[C@H]1C[C@H]2O[C@@H](COc3ncccn3)CC[C@@H]2N1: 0.230
O[C@H]1C[C@H]2O[C@H](COc3ncccn3)CC[C@@H]2N1: 0.342

### C11H19NSi (±0.01 eV)

C[Si](C)(C)[C@H]1C=CCC[C@@H]1CC#N: 0.000
C[Si](C)(C)[C@H]1C=CCC[C@H]1CC#N: 0.066

### C12H11NO (±0.03 eV)

c1ccc(COc2ccncc2)cc1: 0.000
C/C(=C/[C@H]1CO1)c1ccc(C#N)cc1: 1.333
C#CC[C@](O)(C#N)c1ccc(C)cc1: 1.521

### C10H11NS (±0.01 eV)

C#C[C@H]1C[C@@]2(C#C)CCN[C@H]2S1: 0.000
C#C[C@H]1C[C@]2(C#C)CCN[C@@H]2S1: 0.012
C#C[C@H]1C[C@@]2(C#C)CCN[C@@H]2S1: 0.458
C#C[C@H]1C[C@]2(C#C)CCN[C@H]2S1: 0.532